Bond strengths of CS(=O)(=O)C1CNCO1 (calculated, gas phase, 298.15 K, ±2 kJ/mol)

bond  radicals formed              bond dissociation enthalpy (kJ/mol)
C-S   C[S](=O)=O + [CH]1CNCO1      292.7
C-S   [CH3] + O=[S](=O)C1CNCO1     296.8
N-H   CS(=O)(=O)C1C[N]CO1 + [H]    399.8
C-H   CS(=O)(=O)C1[CH]NCO1 + [H]   399.8
C-H   CS(=O)(=O)[C]1CNCO1 + [H]    406.5
C-H   CS(=O)(=O)C1CN[CH]O1 + [H]   407.9
C-H   [CH2]S(=O)(=O)C1CNCO1 + [H]  438.1